# Reaction energies (computed, isolated molecules, 298.15 K, ±2 to 4 kJ/mol)

reaction	heat of reaction (kJ/mol)	Gibbs energy of reaction (kJ/mol)
CSN1CCC([N+](=O)[O-])CC1 + ClCl ⇌ CSN1CCC([N+](=O)[O-])C(Cl)C1 + Cl	-122.5	-120.0
CSN1CCC([N+](=O)[O-])CC1 + ClCl ⇌ CSN1CCC(Cl)([N+](=O)[O-])CC1 + Cl	-114.1	-109.4
CSN1CCC([N+](=O)[O-])CC1 + 3 [H][H] ⇌ CSN1CCC(N)CC1 + 2 O	-424.3	-410.8
CSc1ccc(Cl)s1 + ClCl ⇌ ClCSc1ccc(Cl)s1 + Cl	-112.8	-108.9
CSc1ccc(Cl)s1 + OO ⇌ CS(=O)c1ccc(Cl)s1 + O	-202.6	-195.5
CSc1ccc(Cl)s1 + O[N+](=O)[O-] ⇌ CSc1cc([N+](=O)[O-])c(Cl)s1 + O	-101.2	-95.0
CSc1ccc(Cl)s1 + ClCl ⇌ CSc1cc(Cl)c(Cl)s1 + Cl	-111.9	-109.8
CSc1ccc(Cl)s1 + O[N+](=O)[O-] ⇌ CSc1sc(Cl)cc1[N+](=O)[O-] + O	-107.5	-99.5
CSc1ccc(Cl)s1 + ClCl ⇌ CSc1sc(Cl)cc1Cl + Cl	-115.2	-112.7
COc1ccc(-c2ccc(CO)s2)cc1 + C ⇌ CO + COc1ccc(-c2ccc(C)s2)cc1	20.2	10.9
COc1ccc(-c2ccc(CO)s2)cc1 ⇌ COc1ccc(-c2ccc(C=O)s2)cc1 + [H][H]	53.6	19.1
COc1ccc(-c2ccc(CO)s2)cc1 + ClCl ⇌ COc1ccc(-c2cc(Cl)c(CO)s2)cc1 + Cl	-119.2	-116.7
COc1ccc(-c2ccc(CO)s2)cc1 + ClCl ⇌ COc1ccc(-c2ccc(C(O)Cl)s2)cc1 + Cl	-131.8	-128.1
COc1ccc(-c2ccc(CO)s2)cc1 + O[N+](=O)[O-] ⇌ COc1ccc(-c2cc([N+](=O)[O-])c(CO)s2)cc1 + O	-129.0	-119.0
COc1ccc(-c2ccc(CO)s2)cc1 + ClCl ⇌ COc1ccc(-c2ccc(CO)s2)cc1Cl + Cl	-115.3	-112.5
COc1ccc(-c2ccc(CO)s2)cc1 + ClCl ⇌ OCc1ccc(-c2ccc(OCCl)cc2)s1 + Cl	-125.4	-122.2
COc1ccc(-c2ccc(CO)s2)cc1 + O[N+](=O)[O-] ⇌ COc1ccc(-c2ccc(CO)s2)c([N+](=O)[O-])c1 + O	-106.5	-99.9
CC(=O)NCC(C)(C)C1CCCCC(CCO)C1 ⇌ C=CC1CCCCC(C(C)(C)CNC(C)=O)C1 + O	59.6	6.6
CC(=O)NCC(C)(C)C1CCCCC(CCO)C1 + O ⇌ CC(=O)O + CC(C)(CN)C1CCCCC(CCO)C1	53.7	37.8
CC(=O)NCC(C)(C)C1CCCCC(CCO)C1 + C ⇌ CC(C)C1CCCCC(CCO)C1 + CCNC(C)=O	41.5	18.7
CC(=O)NCC(C)(C)C1CCCCC(CCO)C1 + ClCl ⇌ CC(C)(CNC(=O)CCl)C1CCCCC(CCO)C1 + Cl	-93.4	-93.6
CC(=O)NCC(C)(C)C1CCCCC(CCO)C1 + C ⇌ CC(=O)NCC(C)C + CC1CCCCC(CCO)C1	31.9	8.0
CC(=O)NCC(C)(C)C1CCCCC(CCO)C1 ⇌ CC(=O)NCC(C)(C)C1CCCCC(CC=O)C1 + [H][H]	90.2	46.8
CC(=O)NCC(C)(C)C1CCCCC(CCO)C1 + ClCl ⇌ CC(=O)NCC(C)(C)C1CCCCC(CC(O)Cl)C1 + Cl	-120.7	-123.7
OCCC=CCF + C=CC=C ⇌ OCCC1CC=CCC1CF	-160.0	-96.1
OCCC=CCF + Cl ⇌ OCCCC(Cl)CF	-62.7	-17.8
OCCC=CCF + O ⇌ OCCCC(O)CF	-51.8	-0.3
OCCC=CCF + Cl ⇌ OCCC(Cl)CCF	-66.7	-20.8
OCCC=CCF + BrBr ⇌ OCCC(Br)C(Br)CF	-121.3	-71.7
OCCC=CCF + ClCl ⇌ OCC(Cl)C=CCF + Cl	-126.5	-124.2
OCCC=CCF + C ⇌ CCC=CCF + CO	27.2	19.1
OCCC=CCF + O ⇌ OCCC(O)CCF	-54.7	-4.0
COc1cc(S)cc(C=O)c1 + C#N ⇌ COc1cc(S)cc(C(O)C#N)c1	-32.6	13.0
COc1cc(S)cc(C=O)c1 + O[N+](=O)[O-] ⇌ COc1cc(S)c([N+](=O)[O-])c(C=O)c1 + O	-96.6	-88.8
COc1cc(S)cc(C=O)c1 + NO ⇌ COc1cc(S)cc(C=NO)c1 + O	-52.1	-46.9
COc1cc(S)cc(C=O)c1 + O ⇌ COc1cc(S)cc(C(O)O)c1	-13.1	34.4
COc1cc(S)cc(C=O)c1 + CO ⇌ COc1cc(S)cc(C(O)OC)c1	-33.6	19.6
COc1cc(S)cc(C=O)c1 + OO ⇌ COc1cc(S)cc(C(=O)O)c1 + O	-363.4	-357.9
COc1cc(S)cc(C=O)c1 + ClCl ⇌ COc1cc(S)c(Cl)c(C=O)c1 + Cl	-110.8	-108.8
COc1cc(S)cc(C=O)c1 + O[N+](=O)[O-] ⇌ COc1cc(S)cc(C=O)c1[N+](=O)[O-] + O	-85.8	-81.4
CCOc1nnno1 + ClCl ⇌ CC(Cl)Oc1nnno1 + Cl	-120.0	-116.7
CCOc1nnno1 + ClCl ⇌ ClCCOc1nnno1 + Cl	-106.5	-102.7
CCOc1nnno1 + C ⇌ CC + COc1nnno1	26.4	23.4
O=C(O)c1cccnc1C(=O)O + O[N+](=O)[O-] ⇌ O=C(O)c1cc([N+](=O)[O-])cnc1C(=O)O + O	-99.2	-93.7
O=C(O)c1cccnc1C(=O)O + ClCl ⇌ O=C(O)c1ccc(Cl)nc1C(=O)O + Cl	-121.7	-119.8
O=C(O)c1cccnc1C(=O)O ⇌ O=C(O)c1ccccn1 + O=C=O	-38.2	-85.8
O=C(O)c1cccnc1C(=O)O + C ⇌ Cc1ncccc1C(=O)O + O=CO	26.4	13.9
O=C(O)c1cccnc1C(=O)O + C ⇌ Cc1cccnc1C(=O)O + O=CO	21.1	9.9
O=C(O)c1cccnc1C(=O)O + CN ⇌ CNC(=O)c1cccnc1C(=O)O + O	-36.6	-33.7
O=C(O)c1cccnc1C(=O)O + CN ⇌ CNC(=O)c1ncccc1C(=O)O + O	-47.4	-45.5
O=C(O)c1cccnc1C(=O)O + ClCl ⇌ O=C(O)c1cc(Cl)cnc1C(=O)O + Cl	-113.1	-111.1
NC(=O)c1cncnc1 + O ⇌ N + O=C(O)c1cncnc1	1.1	2.0
NC(=O)c1cncnc1 + ClCl ⇌ NC(=O)c1cncnc1Cl + Cl	-121.7	-118.5
NC(=O)c1cncnc1 + C ⇌ Cc1cncnc1 + NC=O	25.9	13.6
NC(=O)c1cncnc1 + O[N+](=O)[O-] ⇌ NC(=O)c1cnc([N+](=O)[O-])nc1 + O	-99.5	-94.8
NC(=O)c1cncnc1 + O[N+](=O)[O-] ⇌ NC(=O)c1cncnc1[N+](=O)[O-] + O	-99.9	-93.4
NC(=O)c1cncnc1 + ClCl ⇌ NC(=O)c1cnc(Cl)nc1 + Cl	-123.3	-121.1
CS(=O)(=O)c1coc(Cc2ccccc2)n1 + O[N+](=O)[O-] ⇌ CS(=O)(=O)c1coc(Cc2ccc([N+](=O)[O-])cc2)n1 + O	-124.8	-118.0
CS(=O)(=O)c1coc(Cc2ccccc2)n1 + ClCl ⇌ CS(=O)(=O)c1coc(Cc2cccc(Cl)c2)n1 + Cl	-121.7	-118.4
CS(=O)(=O)c1coc(Cc2ccccc2)n1 + C ⇌ Cc1ccccc1 + Cc1nc(S(C)(=O)=O)co1	7.2	-8.7
CS(=O)(=O)c1coc(Cc2ccccc2)n1 + ClCl ⇌ CS(=O)(=O)c1coc(Cc2ccc(Cl)cc2)n1 + Cl	-121.6	-118.8
CS(=O)(=O)c1coc(Cc2ccccc2)n1 + ClCl ⇌ CS(=O)(=O)c1coc(C(Cl)c2ccccc2)n1 + Cl	-104.4	-101.6
CS(=O)(=O)c1coc(Cc2ccccc2)n1 + ClCl ⇌ O=S(=O)(CCl)c1coc(Cc2ccccc2)n1 + Cl	-96.4	-93.2
CS(=O)(=O)c1coc(Cc2ccccc2)n1 + O[N+](=O)[O-] ⇌ CS(=O)(=O)c1coc(Cc2ccccc2[N+](=O)[O-])n1 + O	-123.1	-113.5
Cc1cccc(S(=O)(=O)c2ccc(O)nc2)c1 + ClCl ⇌ O=S(=O)(c1ccc(O)nc1)c1cccc(CCl)c1 + Cl	-111.2	-105.8
Cc1cccc(S(=O)(=O)c2ccc(O)nc2)c1 + O[N+](=O)[O-] ⇌ Cc1cccc(S(=O)(=O)c2cnc(O)cc2[N+](=O)[O-])c1 + O	-86.3	-79.0
Cc1cccc(S(=O)(=O)c2ccc(O)nc2)c1 + O[N+](=O)[O-] ⇌ Cc1cccc(S(=O)(=O)c2ccc(O)nc2)c1[N+](=O)[O-] + O	-95.6	-85.5
Cc1cccc(S(=O)(=O)c2ccc(O)nc2)c1 + ClCl ⇌ Cc1cc(Cl)cc(S(=O)(=O)c2ccc(O)nc2)c1 + Cl	-119.7	-116.6
Cc1cccc(S(=O)(=O)c2ccc(O)nc2)c1 + ClCl ⇌ Cc1cc(S(=O)(=O)c2ccc(O)nc2)ccc1Cl + Cl	-124.1	-118.7
COC(=O)COc1cccc(OC)c1 + ClCl ⇌ COC(=O)COc1cccc(OCCl)c1 + Cl	-124.3	-120.6
COC(=O)COc1cccc(OC)c1 + C ⇌ CCOc1cccc(OC)c1 + COC=O	20.0	8.9
COC(=O)COc1cccc(OC)c1 + ClCl ⇌ COC(=O)COc1ccc(Cl)c(OC)c1 + Cl	-114.1	-111.5
COC(=O)COc1cccc(OC)c1 + C ⇌ COC(C)=O + COc1cccc(OC)c1	3.8	-10.0
COC(=O)COc1cccc(OC)c1 + ClCl ⇌ COC(=O)COc1cc(Cl)cc(OC)c1 + Cl	-122.4	-119.8
COC(=O)COc1cccc(OC)c1 + O[N+](=O)[O-] ⇌ COC(=O)COc1ccc([N+](=O)[O-])c(OC)c1 + O	-106.1	-99.8
COC(=O)COc1cccc(OC)c1 + ClCl ⇌ COc1cccc(OCC(=O)OCCl)c1 + Cl	-116.0	-111.4
COC(=O)COc1cccc(OC)c1 + O[N+](=O)[O-] ⇌ COC(=O)COc1cc(OC)ccc1[N+](=O)[O-] + O	-110.7	-104.8